Reaction enthalpies from bond strengths (calculated, isolated molecules, 298.15 K, bond dissociation enthalpies in kcal/mol, ±0.5 kcal/mol)

O=[N+]([O-])CNS(=O)(=O)CCl + hydrogen bromide (Br) -> O=S(=O)(CCl)NCBr + O=[NH+][O-]; broken C-N in O=[N+]([O-])CNS(=O)(=O)CCl 56.2, Br-H in hydrogen bromide (Br) 87.2; formed C-Br in O=S(=O)(CCl)NCBr 66.8, N-H in O=[NH+][O-] 70.4; ΔH 143.4 - 137.2 = 6.2 kcal/mol